Calculated conformers (isolated molecules, atoms numbered as in the SMILES, hydrogens last, machine-learned potential, ±0.4 kJ/mol):

**C[C@@H]1CCC[C@H](NO)N1/C=N\O**

| conformer | shape | relative energy (kJ/mol) |
| --- | --- | --- |
| 1 | C5-C6-N7-O8 71°; C6-N7-O8-H25 -128°; C6-N9-C10-N11 -12°; C10-N11-O12-H27 -178°; hydrogen bond N7-H···O12 2.24 Å | 0.0 |
| 2 | C5-C6-N7-O8 167°; C6-N7-O8-H25 115°; C6-N9-C10-N11 -169°; C10-N11-O12-H27 180° | 3.1 |
| 3 | C5-C6-N7-O8 -177°; C6-N7-O8-H25 -40°; C6-N9-C10-N11 2°; C10-N11-O12-H27 -179°; hydrogen bond O8-H···O12 1.91 Å | 6.1 |
| 4 | C5-C6-N7-O8 76°; C6-N7-O8-H25 60°; C6-N9-C10-N11 -6°; C10-N11-O12-H27 -177° | 6.8 |
| 5 | C5-C6-N7-O8 162°; C6-N7-O8-H25 113°; C6-N9-C10-N11 106°; C10-N11-O12-H27 5°; hydrogen bond O8-H···O12 2.26 Å | 14.7 |

**CCC[C@@H](C)C(C)C**

| conformer | shape | relative energy (kJ/mol) |
| --- | --- | --- |
| 1 | C1-C2-C3-C4 -173°; C2-C3-C4-C5 176°; C3-C4-C6-C7 -60° | 0.0 |
| 2 | C1-C2-C3-C4 175°; C2-C3-C4-C5 65°; C3-C4-C6-C7 -67° | 0.4 |
| 3 | C1-C2-C3-C4 179°; C2-C3-C4-C5 -66°; C3-C4-C6-C7 176° | 1.2 |
| 4 | C1-C2-C3-C4 60°; C2-C3-C4-C5 59°; C3-C4-C6-C7 66° | 2.7 |
| 5 | C1-C2-C3-C4 58°; C2-C3-C4-C5 54°; C3-C4-C6-C7 179° | 3.3 |

**O=C(O)[C@@H]1CCOC1=O**

| conformer | shape | relative energy (kJ/mol) |
| --- | --- | --- |
| 1 | O1-C2-O3-H10 170°; O1-C2-C4-C5 -28°; hydrogen bond O3-H···O9 1.83 Å | 0.0 |
| 2 | O1-C2-O3-H10 171°; O1-C2-C4-C5 -17°; hydrogen bond O3-H···O9 1.99 Å | 4.9 |
| 3 | O1-C2-O3-H10 2°; O1-C2-C4-C5 21° | 5.4 |
| 4 | O1-C2-O3-H10 -3°; O1-C2-C4-C5 -128° | 9.2 |
| 5 | O1-C2-O3-H10 -2°; O1-C2-C4-C5 -122° | 9.8 |

**CS(=O)(=O)[C@@H](O)/C=C/C(=O)CCl**

| conformer | shape | relative energy (kJ/mol) |
| --- | --- | --- |
| 1 | C1-S2-C5-O6 -69°; S2-C5-O6-H17 -50°; S2-C5-C7-C8 -120°; C7-C8-C9-O10 1°; C8-C9-C11-Cl12 54° | 0.0 |
| 2 | C1-S2-C5-O6 -70°; S2-C5-O6-H17 -50°; S2-C5-C7-C8 -125°; C7-C8-C9-O10 -9°; C8-C9-C11-Cl12 -52° | 1.6 |
| 3 | C1-S2-C5-O6 -65°; S2-C5-O6-H17 -53°; S2-C5-C7-C8 -119°; C7-C8-C9-O10 -172°; C8-C9-C11-Cl12 67° | 3.7 |
| 4 | C1-S2-C5-O6 -71°; S2-C5-O6-H17 -49°; S2-C5-C7-C8 82°; C7-C8-C9-O10 7°; C8-C9-C11-Cl12 52° | 4.9 |
| 5 | C1-S2-C5-O6 66°; S2-C5-O6-H17 54°; S2-C5-C7-C8 -126°; C7-C8-C9-O10 -177°; C8-C9-C11-Cl12 71° | 6.1 |

**COC(=O)c1cccnc1C(=O)OC**

| conformer | shape | relative energy (kJ/mol) |
| --- | --- | --- |
| 1 | C1-O2-C3-O4 0°; O2-C3-C5-C6 -7°; N9-C10-C11-O12 89°; C10-C11-O13-C14 -178° | 0.0 |
| 2 | C1-O2-C3-O4 -5°; O2-C3-C5-C6 154°; N9-C10-C11-O12 110°; C10-C11-O13-C14 177° | 0.2 |
| 3 | C1-O2-C3-O4 2°; O2-C3-C5-C6 -161°; N9-C10-C11-O12 71°; C10-C11-O13-C14 -179° | 1.2 |
| 4 | C1-O2-C3-O4 -6°; O2-C3-C5-C6 153°; N9-C10-C11-O12 105°; C10-C11-O13-C14 -9° | 19.7 |

**O=C(OCC(F)(F)F)OCC(F)(F)F**

| conformer | shape | relative energy (kJ/mol) |
| --- | --- | --- |
| 1 | O1-C2-O3-C4 4°; C2-O3-C4-C5 101°; O3-C4-C5-F6 -60°; O1-C2-O9-C10 4°; C2-O9-C10-C11 101° | 0.0 |
| 2 | O1-C2-O3-C4 3°; C2-O3-C4-C5 100°; O3-C4-C5-F6 -59°; O1-C2-O9-C10 -1°; C2-O9-C10-C11 174° | 0.9 |
| 3 | O1-C2-O3-C4 4°; C2-O3-C4-C5 101°; O3-C4-C5-F6 -179°; O1-C2-O9-C10 -4°; C2-O9-C10-C11 -100° | 1.0 |
| 4 | O1-C2-O3-C4 0°; C2-O3-C4-C5 -180°; O3-C4-C5-F6 180°; O1-C2-O9-C10 0°; C2-O9-C10-C11 -180° | 1.7 |
| 5 | O1-C2-O3-C4 -180°; C2-O3-C4-C5 -180°; O3-C4-C5-F6 -61°; O1-C2-O9-C10 0°; C2-O9-C10-C11 180° | 14.4 |